Computed geometry and vibrations (gas phase, Å, at the energy minimum)

**CC(=O)[C@@H]1CC[C@@H](CO)C[C@@H]1C1CC1, C12H20O2**

Harmonic vibrations (cm^-1): 53, 69, 73, 97, 103, 119, 147, 157, 212, 228, 251, 266, 279, 312, 346, 405, 415, 462, 495, 507, 596, 633, 642, 754, 798, 818, 835, 850, 887, 907, 924, 946, 955, 983, 989, 1013, 1026, 1050, 1065, 1071, 1076, 1080, 1104, 1114, 1137, 1148, 1171, 1178, 1200, 1221, 1230, 1245, 1253, 1266, 1281, 1303, 1320, 1327, 1336, 1347, 1354, 1388, 1394, 1411, 1414, 1442, 1458, 1472, 1476, 1486, 1486, 1496, 1503, 1518, 1524, 1768, 2988, 2998, 3000, 3002, 3017, 3024, 3038, 3043, 3053, 3066, 3095, 3098, 3116, 3139, 3145, 3160, 3172, 3226, 3240, 3861
Zero-point energy: 190.3 kcal/mol
Entropy at 298.15 K (vibrations below 60 cm^-1 counted as 60): 507.9 J/(mol K)
Rotational constants (GHz): 1.051, 0.468, 0.371

34
C12H20O2
H -1.125 -3.419 -2.521
H -0.310 2.966 2.853
C 0.843 0.222 -1.371
H 1.032 -0.123 -3.561
H 0.682 -0.496 2.003
H 2.985 -0.288 -1.151
H -1.824 0.994 -0.741
C 2.291 0.270 -1.763
C 0.350 2.110 2.684
H 0.155 2.140 0.578
C -1.507 1.055 1.394
H -0.010 -3.234 -1.138
C -1.913 0.328 0.118
C 0.823 0.182 1.153
H 2.683 1.190 -2.168
O 1.704 2.533 2.597
H 0.275 1.121 -1.564
H 1.027 -1.489 -0.156
C -1.028 -3.085 -1.493
C 1.312 -0.513 -2.595
C -1.052 -0.909 -0.113
H -2.962 0.035 0.163
H 1.944 2.953 3.424
H -2.119 1.951 1.523
H -1.705 0.410 2.258
C -0.028 1.425 1.387
H 1.878 0.454 1.129
H -1.197 -1.604 0.723
H 0.217 1.408 3.515
H -1.684 -3.687 -0.860
C 0.454 -0.556 -0.136
H 1.366 -1.591 -2.542
O -2.107 -1.109 -2.250
C -1.454 -1.642 -1.379

**CC(=O)[C@@H]1CC[C@H](CO)C[C@@H]1C1CC1, C12H20O2**

Harmonic vibrations (cm^-1): 46, 59, 71, 88, 122, 134, 147, 162, 208, 258, 266, 271, 312, 318, 337, 377, 428, 469, 485, 500, 615, 638, 678, 784, 791, 811, 837, 844, 892, 900, 907, 942, 955, 966, 984, 1001, 1009, 1026, 1046, 1069, 1075, 1107, 1119, 1134, 1142, 1150, 1161, 1181, 1200, 1204, 1224, 1240, 1248, 1273, 1287, 1308, 1318, 1338, 1358, 1372, 1378, 1387, 1402, 1412, 1424, 1427, 1435, 1473, 1473, 1485, 1486, 1494, 1502, 1512, 1518, 1764, 2976, 2985, 3004, 3020, 3027, 3032, 3039, 3042, 3068, 3082, 3087, 3090, 3113, 3136, 3142, 3162, 3168, 3223, 3237, 3841
Zero-point energy: 190.5 kcal/mol
Entropy at 298.15 K (vibrations below 60 cm^-1 counted as 60): 505.6 J/(mol K)
Rotational constants (GHz): 0.838, 0.538, 0.409

34
C12H20O2
H 1.516 -1.148 -2.935
C 1.775 -1.069 -0.331
H 1.984 0.910 -1.131
H -0.338 -1.003 1.470
H -2.372 -0.225 -0.677
C -2.737 -1.873 0.739
H 2.286 -2.821 -1.470
C 1.386 1.068 0.938
H -0.834 3.967 -0.877
H 2.018 -1.584 0.608
C -0.800 3.333 0.004
C -0.136 0.964 0.725
H -1.760 3.379 0.520
C 2.575 -1.765 -1.423
H -2.563 -0.414 2.405
H -0.042 3.689 0.701
H 3.638 -1.720 -1.190
C 2.168 0.398 -0.185
C -2.987 -0.552 1.419
H -2.148 -2.604 1.275
H 1.684 2.114 1.041
H 0.002 -0.763 -1.527
H -0.011 -2.257 -0.588
H -3.525 -2.284 0.126
H 1.623 0.579 1.887
H -3.943 -0.075 1.265
C -0.545 1.901 -0.398
C -2.031 -0.638 0.263
H 3.238 0.476 0.015
O -0.659 1.543 -1.552
C -0.552 -0.499 0.517
H -0.630 1.331 1.629
C 0.271 -1.201 -0.564
O 2.446 -1.158 -2.699

**CC(=O)[C@@H]1CC[C@H](CO)C[C@H]1C1CC1, C12H20O2**

Harmonic vibrations (cm^-1): 39, 55, 76, 101, 102, 133, 162, 188, 201, 234, 262, 271, 301, 324, 336, 392, 430, 461, 473, 528, 593, 604, 651, 775, 803, 822, 833, 843, 893, 917, 920, 947, 952, 979, 988, 1012, 1031, 1035, 1053, 1078, 1080, 1084, 1106, 1125, 1139, 1142, 1153, 1182, 1194, 1204, 1224, 1227, 1247, 1281, 1297, 1320, 1330, 1344, 1369, 1373, 1378, 1386, 1395, 1399, 1407, 1430, 1436, 1470, 1475, 1483, 1485, 1494, 1501, 1518, 1524, 1768, 2995, 3007, 3008, 3014, 3027, 3029, 3036, 3038, 3061, 3085, 3093, 3105, 3109, 3130, 3140, 3147, 3160, 3227, 3241, 3840
Zero-point energy: 190.5 kcal/mol
Entropy at 298.15 K (vibrations below 60 cm^-1 counted as 60): 504.7 J/(mol K)
Rotational constants (GHz): 0.955, 0.492, 0.387

34
C12H20O2
C -1.217 1.584 0.380
O 0.700 -0.337 2.661
H -1.917 2.634 2.216
H 0.610 -0.777 -3.143
H 2.516 -0.083 -0.877
C 2.235 -0.183 -1.924
H 2.345 0.803 -2.388
H 1.286 -2.711 -1.692
H -2.368 -0.303 2.665
H -0.438 -2.364 -1.692
H 1.544 -1.572 0.499
H -1.196 0.142 -1.875
C -0.342 -0.674 2.141
C -1.038 2.387 1.640
H -1.361 -0.906 4.010
C -0.184 0.412 -1.556
H 0.035 1.383 -2.007
C -0.448 -0.800 0.630
C 0.552 -1.854 0.143
H -1.462 -1.121 0.368
H -0.146 2.207 2.220
H -1.917 -1.999 2.712
H -2.238 1.322 0.123
C -0.876 3.043 0.295
H 0.129 3.295 -0.013
C 0.537 -1.984 -1.375
O 3.167 -1.102 -2.474
C -0.190 0.559 -0.034
C -1.570 -0.992 2.949
H -1.639 3.732 -0.032
H 2.987 -1.180 -3.413
H 0.322 -2.820 0.599
H 0.790 0.906 0.310
C 0.791 -0.647 -2.069

**CC(=O)[C@@H]1CC[C@H]([N+](=O)[O-])[C@@H](Cl)C1, C8H12ClNO3**

Harmonic vibrations (cm^-1): 36, 47, 63, 121, 135, 155, 163, 221, 253, 296, 332, 359, 390, 436, 482, 500, 551, 605, 628, 658, 721, 773, 823, 860, 896, 902, 922, 934, 985, 998, 1050, 1062, 1092, 1122, 1164, 1177, 1193, 1240, 1246, 1282, 1304, 1324, 1342, 1364, 1373, 1382, 1393, 1394, 1406, 1420, 1476, 1482, 1488, 1490, 1502, 1607, 1770, 3010, 3044, 3046, 3052, 3069, 3104, 3109, 3112, 3118, 3130, 3144, 3163
Zero-point energy: 126.5 kcal/mol
Entropy at 298.15 K (vibrations below 60 cm^-1 counted as 60): 471.9 J/(mol K)
Rotational constants (GHz): 0.888, 0.543, 0.418

25
C8H12ClNO3
H -1.110 0.382 -1.266
N 0.685 -1.514 2.262
Cl -0.667 -2.420 -1.430
H 0.613 3.286 -2.642
C -0.349 0.698 -0.543
O -0.039 3.040 -0.215
H -0.192 1.029 1.572
H -2.205 -1.040 0.540
C 0.085 2.093 -0.958
H 1.308 -2.335 -0.188
H -0.671 -2.746 1.309
H 1.630 0.048 0.018
C 0.824 -0.283 -0.641
H -1.770 1.385 0.922
O 1.876 -1.432 1.998
C -0.943 0.680 0.858
H 1.220 -0.331 -1.654
C 0.437 -1.690 -0.210
H -1.829 -0.747 2.233
O 0.211 -1.453 3.382
C -0.297 -1.740 1.126
C -1.420 -0.719 1.226
C 0.682 2.247 -2.336
H 1.734 1.962 -2.304
H 0.187 1.601 -3.060